## Computed geometry and vibrations (gas phase, Å, at the energy minimum)

### O=[N+]([O-])N1CCO[C@H](O)C1, C4H8N2O4

Frequencies (harmonic, cm-1): 81, 102, 172, 225, 255, 288, 347, 364, 397, 453, 542, 571, 602, 727, 793, 849, 889, 936, 1002, 1018, 1067, 1096, 1140, 1155, 1188, 1221, 1252, 1286, 1306, 1325, 1345, 1351, 1393, 1414, 1425, 1482, 1495, 1503, 1512, 1620, 2973, 3014, 3030, 3040, 3135, 3155, 3169, 3839
Zero-point energy: 3.877 eV
Entropy at 298.15 K (vibrations below 60 cm^-1 counted as 60): 386.9 J/(mol K)
Rotational constants (GHz): 2.601, 0.975, 0.734

18
O=[N+]([O-])N1CCO[C@H](O)C1
O 2.606 -0.723 -0.596
H -1.622 -0.121 -1.177
H -0.504 1.965 -1.810
N -1.642 -0.966 1.429
C 0.519 -0.960 0.408
H 3.230 -0.124 -1.014
O -1.225 -1.897 2.093
H 0.921 -1.388 1.319
H 0.334 -1.755 -0.319
H -2.087 1.142 -0.020
C -0.160 1.442 -0.922
C 1.514 0.018 -0.185
H 1.787 0.774 0.565
H 0.119 2.177 -0.160
O -2.801 -0.594 1.364
O 0.972 0.684 -1.306
N -0.702 -0.223 0.719
C -1.259 0.546 -0.389

### CC(=O)N/C=C/C(=O)OCOC(F)(F)F, C7H8F3NO4

Frequencies (harmonic, cm-1): 21, 26, 34, 47, 60, 76, 88, 116, 178, 197, 230, 271, 292, 352, 394, 442, 456, 490, 549, 554, 611, 612, 648, 660, 678, 727, 750, 851, 863, 908, 994, 1002, 1028, 1060, 1068, 1092, 1146, 1176, 1204, 1229, 1268, 1278, 1304, 1313, 1335, 1362, 1405, 1458, 1476, 1495, 1517, 1537, 1698, 1793, 1804, 3054, 3121, 3127, 3176, 3198, 3205, 3220, 3633
Zero-point energy: 4.399 eV
Entropy at 298.15 K (vibrations below 60 cm^-1 counted as 60): 532.2 J/(mol K)
Rotational constants (GHz): 1.765, 0.175, 0.171

23
CC(=O)N/C=C/C(=O)OCOC(F)(F)F
H -2.720 -2.461 -0.122
C 1.035 3.646 -0.651
C -0.994 -4.151 1.927
H 2.032 1.870 -0.997
H 2.306 4.428 -2.166
H -0.800 1.921 -0.113
H 1.086 -0.443 -0.754
F -1.063 -4.199 3.242
O -1.767 -3.137 1.502
H 3.178 3.907 -0.721
O -2.067 -0.293 0.219
C -0.992 -0.707 -0.123
F -1.401 -5.330 1.439
C 2.271 4.391 -1.077
O 0.009 4.183 -0.306
C 0.112 1.421 -0.409
C 0.188 0.083 -0.466
F 0.284 -4.014 1.571
O -0.714 -2.043 -0.257
N 1.153 2.265 -0.711
H -1.593 -3.833 -0.436
H 2.218 5.404 -0.695
C -1.759 -2.906 0.102